Isomers, computed (isolated molecules, 298.15 K)

**C11H11BrO2 (±1 kJ/mol)**

{"isomer": "O=C(Br)/C=C/[C@H](O)Cc1ccccc1", "relative_enthalpy_kj_per_mol": 0.0}
{"isomer": "O=C(Br)/C=C\\[C@H](O)Cc1ccccc1", "relative_enthalpy_kj_per_mol": 3.2}

**C5H10N2OS (±1.7 kJ/mol)**

{"isomer": "NC(=O)[C@H]1CCSCN1", "relative_enthalpy_kj_per_mol": 0.0}
{"isomer": "NC(=O)[C@H]1CCN(S)C1", "relative_enthalpy_kj_per_mol": 49.7}
{"isomer": "CC(=O)NC/N=C/CS", "relative_enthalpy_kj_per_mol": 62.5}
{"isomer": "CC(=O)NC/C=N/CS", "relative_enthalpy_kj_per_mol": 66.4}
{"isomer": "C=CCNC(=O)[C@H](N)S", "relative_enthalpy_kj_per_mol": 77.5}
{"isomer": "N#C[C@](N)(CS)CCO", "relative_enthalpy_kj_per_mol": 91.8}
{"isomer": "O=CN1CCN(S)CC1", "relative_enthalpy_kj_per_mol": 94.3}
{"isomer": "CN(C)[C@](O)(C#N)CS", "relative_enthalpy_kj_per_mol": 127.4}
{"isomer": "C=CNC(=S)NCOC", "relative_enthalpy_kj_per_mol": 129.9}
{"isomer": "C[S@](=O)C[C@H](C#N)CN", "relative_enthalpy_kj_per_mol": 149.5}
{"isomer": "C1N[C@H]2ONC[C@H]2CS1", "relative_enthalpy_kj_per_mol": 246.7}
{"isomer": "CN(C/C=N/O)[C@H]1CS1", "relative_enthalpy_kj_per_mol": 309.6}

**C11H19NOS (±1 kJ/mol)**

{"isomer": "CC(C)[C@H]1CC[C@H]2CSC[C@H]2N1C=O", "relative_enthalpy_kj_per_mol": 0.0}
{"isomer": "CC(C)[C@H]1CC[C@H]2CSC[C@@H]2N1C=O", "relative_enthalpy_kj_per_mol": 3.3}
{"isomer": "CC(C)[C@H]1CC[C@@H]2CSC[C@@H]2N1C=O", "relative_enthalpy_kj_per_mol": 6.5}
{"isomer": "CC(C)[C@H]1CC[C@@H]2CSC[C@H]2N1C=O", "relative_enthalpy_kj_per_mol": 16.8}

**C12H10O3 (±3 kJ/mol)**

{"isomer": "CC(=O)Oc1ccc(-c2ccco2)cc1", "relative_enthalpy_kj_per_mol": 0.0}
{"isomer": "C#C[C@H](O)/C=C/C(=O)Oc1ccccc1", "relative_enthalpy_kj_per_mol": 211.4}

**C10H17N (±0.9 kJ/mol)**

{"isomer": "C=C[C@H]1CCC[C@@H](C2CC2)N1", "relative_enthalpy_kj_per_mol": 0.0}
{"isomer": "C=C[C@H]1CCC[C@H](C2CC2)N1", "relative_enthalpy_kj_per_mol": 10.0}

**C14H22N4O2S (±4 kJ/mol)**

{"isomer": "CC(C)[C@H]1CCC[C@H]2NCOC[C@]21NC(=O)c1ncsn1", "relative_enthalpy_kj_per_mol": 0.0}
{"isomer": "CS[C@]1(NC(=O)c2cnn[nH]2)[C@H](C)CCC[C@H]1/C=C/CO", "relative_enthalpy_kj_per_mol": 115.4}
{"isomer": "O=S(=O)(Nc1cccnn1)[C@H]1CC[C@@H]2CCCCN[C@H]2C1", "relative_enthalpy_kj_per_mol": 116.3}
{"isomer": "O=C(NCCc1csc(NO)c1)[C@]12CCCC[C@H]1NCN2", "relative_enthalpy_kj_per_mol": 159.9}
{"isomer": "CC(C)[C@H]1CCC[C@H]2[C@H](C)[C@@]2(S(=O)(=O)c2cncnn2)N1", "relative_enthalpy_kj_per_mol": 270.7}

**C8H11NO2 (±0.9 kJ/mol)**

{"isomer": "C#CC/C=C/[C@H](O)NC(C)=O", "relative_enthalpy_kj_per_mol": 0.0}
{"isomer": "C#CC/C=C\\[C@H](O)NC(C)=O", "relative_enthalpy_kj_per_mol": 1.9}

**C16H30N3O2PS (±4 kJ/mol)**

{"isomer": "CP(C)[C@]1(NC(=O)[C@]23CCC[C@H]2NCS3)CCC[C@@H](O)CNC1", "relative_enthalpy_kj_per_mol": 0.0}
{"isomer": "CP(C)[C@H]1C[C@H]2CCN[C@]2(CC(=O)N2CCCOC2)C[C@H](N)S1", "relative_enthalpy_kj_per_mol": 2.8}